## Vibrations, computed (isolated molecules, harmonic)

### O=C(O)C[C@H]1C=C1[N+](=O)[O-], C5H5NO4

Frequencies (harmonic, cm-1): 28, 40, 58, 77, 163, 224, 330, 352, 471, 515, 536, 589, 658, 669, 694, 779, 818, 884, 899, 964, 1006, 1064, 1086, 1164, 1227, 1278, 1308, 1377, 1401, 1440, 1460, 1585, 1795, 1817, 3057, 3101, 3124, 3310, 3771
Zero-point energy: 64.5 kcal/mol
Entropy at 298.15 K (vibrations below 60 cm^-1 counted as 60): 416.9 J/(mol K)
Rotational constants (GHz): 3.900, 0.589, 0.538

### FC(F)[C@H]1CCN(C(F)(F)F)C1, C6H8F5N

Frequencies (harmonic, cm-1): 32, 67, 78, 116, 168, 221, 244, 315, 378, 405, 434, 459, 499, 569, 607, 612, 692, 739, 826, 892, 921, 954, 1010, 1022, 1037, 1105, 1125, 1134, 1149, 1158, 1187, 1242, 1247, 1262, 1274, 1309, 1320, 1351, 1370, 1377, 1395, 1404, 1450, 1507, 1523, 1539, 3010, 3018, 3080, 3089, 3105, 3134, 3134, 3142
Zero-point energy: 93.5 kcal/mol
Entropy at 298.15 K (vibrations below 60 cm^-1 counted as 60): 433.7 J/(mol K)
Rotational constants (GHz): 1.890, 0.502, 0.450

### CO[C@](O)(C#N)Cc1ccco1, C8H9NO3

Frequencies (harmonic, cm-1): 39, 66, 92, 108, 147, 183, 206, 244, 311, 324, 397, 436, 451, 501, 598, 607, 619, 673, 731, 745, 787, 828, 883, 893, 904, 945, 1027, 1044, 1050, 1093, 1120, 1176, 1189, 1206, 1219, 1244, 1249, 1299, 1344, 1417, 1439, 1466, 1479, 1504, 1521, 1555, 1656, 2292, 3038, 3071, 3120, 3138, 3167, 3262, 3273, 3296, 3757
Zero-point energy: 102.1 kcal/mol
Entropy at 298.15 K (vibrations below 60 cm^-1 counted as 60): 444.1 J/(mol K)
Rotational constants (GHz): 2.046, 0.578, 0.556

### CC(C)(C)[C@H]1CCC[C@H](CO)N1, C10H21NO

Frequencies (harmonic, cm-1): 41, 72, 103, 163, 181, 220, 234, 241, 254, 270, 287, 303, 332, 337, 383, 408, 440, 452, 502, 520, 538, 630, 777, 806, 824, 873, 883, 910, 947, 952, 959, 962, 982, 990, 1042, 1043, 1074, 1089, 1091, 1109, 1140, 1172, 1182, 1225, 1239, 1251, 1264, 1272, 1292, 1309, 1337, 1353, 1372, 1375, 1391, 1393, 1400, 1403, 1413, 1429, 1445, 1480, 1484, 1490, 1492, 1495, 1505, 1506, 1512, 1523, 1527, 1538, 2898, 3011, 3024, 3026, 3027, 3033, 3033, 3042, 3043, 3062, 3075, 3087, 3096, 3097, 3101, 3104, 3106, 3117, 3127, 3545, 3867
Zero-point energy: 191.5 kcal/mol
Entropy at 298.15 K (vibrations below 60 cm^-1 counted as 60): 468.3 J/(mol K)
Rotational constants (GHz): 1.283, 0.696, 0.545

### CC(C)(C)[C@H]1CCC[C@@H](CO)N1, C10H21NO

Frequencies (harmonic, cm-1): 48, 95, 117, 145, 174, 223, 229, 266, 269, 282, 300, 330, 342, 383, 389, 439, 464, 475, 491, 528, 547, 563, 775, 806, 862, 891, 902, 937, 942, 950, 952, 959, 976, 1000, 1038, 1046, 1080, 1085, 1126, 1134, 1143, 1161, 1174, 1215, 1231, 1254, 1271, 1295, 1305, 1314, 1337, 1344, 1364, 1382, 1385, 1394, 1397, 1399, 1406, 1428, 1454, 1474, 1486, 1489, 1491, 1495, 1498, 1503, 1512, 1519, 1523, 1529, 2970, 2994, 3010, 3020, 3024, 3025, 3027, 3029, 3032, 3069, 3080, 3090, 3092, 3097, 3100, 3103, 3108, 3113, 3130, 3456, 3751
Zero-point energy: 191.6 kcal/mol
Entropy at 298.15 K (vibrations below 60 cm^-1 counted as 60): 462.5 J/(mol K)
Rotational constants (GHz): 1.280, 0.656, 0.494

### CN(CF)C(=O)CC(N)=O, C5H9FN2O2

Frequencies (harmonic, cm-1): 26, 49, 59, 79, 88, 138, 194, 311, 384, 404, 453, 467, 486, 531, 565, 638, 672, 748, 833, 914, 971, 1000, 1009, 1085, 1092, 1150, 1161, 1216, 1283, 1308, 1335, 1377, 1433, 1443, 1470, 1499, 1512, 1531, 1555, 1636, 1730, 1770, 3051, 3097, 3105, 3120, 3167, 3177, 3182, 3580, 3718
Zero-point energy: 95.5 kcal/mol
Entropy at 298.15 K (vibrations below 60 cm^-1 counted as 60): 441.4 J/(mol K)
Rotational constants (GHz): 1.858, 0.984, 0.749